Calculated positions (Å), relaxed positions (Å), forces (kJ/mol/Å, ±0.9) and work on the way back, half of force times distance (kJ/mol), distorted molecules. Atoms in the order of the SMILES, hydrogens last

NC[C@H](Cc1ccco1)c1ccc(N)cc1

atom  x (Å)   y (Å)   z (Å)   x0 (Å)  y0 (Å)  z0 (Å)  Fx (kJ/mol/Å)  Fy (kJ/mol/Å)  Fz (kJ/mol/Å)  work (kJ/mol)
N1    3.410   -0.518  1.210   3.408   -0.519  1.215   18.4           -50.7          -33.8          -0.1
C2    2.155   -0.736  1.871   2.125   -0.726  1.870   -99.3          89.1           -20.4          1.9
C3    0.938   0.065   1.308   0.948   0.075   1.303   103.3          -15.6          -38.8          0.5
C4    -0.311  -0.202  2.108   -0.321  -0.207  2.128   -35.6          -22.4          164.8          1.9
C5    -1.487  0.601   1.716   -1.483  0.597   1.681   -39.6          -120.2         -112.4         2.1
C6    -2.655  0.297   1.075   -2.656  0.289   1.073   -31.2          -25.9          11.0           0.1
C7    -3.348  1.544   0.825   -3.334  1.530   0.843   226.4          -74.1          94.0           2.9
C8    -2.481  2.479   1.304   -2.519  2.496   1.327   -88.9          60.0           -21.4          2.0
O9    -1.361  1.919   1.823   -1.384  1.949   1.842   -4.0           137.0          32.4           2.4
C10   0.727   -0.238  -0.159  0.713   -0.198  -0.161  8.5            182.7          6.8            3.6
C11   0.672   0.841   -1.083  0.641   0.843   -1.083  -37.8          -41.4          11.5           0.5
C12   0.377   0.600   -2.424  0.380   0.610   -2.427  37.2           28.6           60.2           0.1
C13   0.192   -0.703  -2.903  0.179   -0.690  -2.892  0.5            87.0           140.6          1.3
N14   -0.033  -0.933  -4.214  -0.026  -0.940  -4.252  -45.2          23.7           -219.8         3.9
C15   0.257   -1.733  -1.988  0.253   -1.743  -1.978  8.2            -146.8         23.4           0.8
C16   0.520   -1.507  -0.634  0.515   -1.496  -0.638  -12.1          -25.5          -89.3          0.1
H17   3.687   0.439   1.287   3.683   0.452   1.290   16.9           51.7           -7.4           0.3
H18   3.318   -0.742  0.222   3.321   -0.713  0.225   9.1            16.0           20.9           0.3
H19   2.231   -0.470  2.915   2.240   -0.482  2.927   21.0           -7.5           37.8           0.4
H20   1.917   -1.773  1.799   1.892   -1.793  1.825   -14.7          -85.9          12.0           1.2
H21   1.194   1.123   1.415   1.183   1.138   1.410   -5.5           2.7            -11.9          0.1
H22   -0.585  -1.257  2.028   -0.587  -1.262  2.040   0.6            1.2            5.8            0.0
H23   -0.125  0.011   3.201   -0.115  -0.008  3.183   2.9            -30.6          -88.2          1.1
H24   -2.995  -0.704  0.829   -2.988  -0.700  0.813   11.0           26.2           6.5            0.0
H25   -4.277  1.666   0.367   -4.294  1.680   0.381   -103.5         31.2           -46.8          0.8
H26   -2.588  3.548   1.405   -2.595  3.566   1.386   24.3           -11.0          -4.1           -0.1
H27   0.771   1.886   -0.739  0.777   1.861   -0.740  3.7            -73.1          -13.3          0.9
H28   0.318   1.448   -3.085  0.330   1.438   -3.121  -5.2           4.5            -27.5          0.4
H29   -0.519  -1.773  -4.446  -0.530  -1.790  -4.440  -5.6           -45.6          8.8            0.4
H30   -0.432  -0.170  -4.753  -0.428  -0.166  -4.753  30.7           -12.9          36.4           0.0
H31   0.122   -2.777  -2.344  0.109   -2.759  -2.322  6.3            79.2           27.4           1.0
H32   0.558   -2.357  0.015   0.558   -2.335  0.045   -0.5           -31.2          34.5           0.2

Sum of the work: 31.3 kJ/mol. Energy above the relaxed shape: 30.9 kJ/mol

CC#C/C=C\C=C\OC

atom  x (Å)   y (Å)   z (Å)   x0 (Å)  y0 (Å)  z0 (Å)  Fx (kJ/mol/Å)  Fy (kJ/mol/Å)  Fz (kJ/mol/Å)  work (kJ/mol)
C1    0.285   -0.651  3.698   0.291   -0.652  3.642   92.9           -87.7          -278.5         8.1
C2    -0.205  0.194   2.603   -0.248  0.197   2.586   -230.3         304.1          -328.8         8.2
C3    -0.714  0.949   1.707   -0.704  0.905   1.716   250.1          -386.8         438.5          11.7
C4    -1.247  1.734   0.694   -1.246  1.748   0.706   -96.6          193.3          33.2           1.5
C5    -1.047  1.548   -0.611  -1.052  1.554   -0.614  -7.0           9.6            -123.9         0.2
C6    -0.272  0.467   -1.170  -0.276  0.474   -1.179  -46.1          74.6           -176.7         1.1
C7    -0.141  0.366   -2.527  -0.135  0.354   -2.511  99.6           -162.7         156.0          2.5
O8    0.585   -0.637  -3.157  0.551   -0.590  -3.182  -207.0         289.0          -125.1         11.9
C9    1.191   -1.561  -2.372  1.195   -1.569  -2.386  216.1          -53.8          17.6           0.5
H10   0.893   -1.469  3.217   0.886   -1.461  3.225   -45.7          65.1           64.2           0.7
H11   -0.491  -1.105  4.232   -0.513  -1.091  4.230   -115.3         -50.4          80.6           0.8
H12   0.915   -0.097  4.320   0.926   -0.076  4.315   89.7           74.5           108.0          1.0
H13   -1.823  2.634   1.013   -1.843  2.588   1.035   39.4           -82.0          -25.0          1.2
H14   -1.494  2.258   -1.324  -1.508  2.253   -1.305  19.1           -33.0          41.4           0.3
H15   0.168   -0.218  -0.502  0.181   -0.224  -0.493  46.2           -67.0          56.8           0.8
H16   -0.617  1.066   -3.175  -0.594  1.055   -3.195  -1.9           12.2           -61.1          0.5
H17   1.721   -2.213  -3.093  1.694   -2.241  -3.076  -29.6          5.3            67.2           0.9
H18   1.950   -1.063  -1.732  1.928   -1.106  -1.724  -34.3          -44.9          -2.6           1.3
H19   0.480   -2.097  -1.787  0.468   -2.120  -1.788  -39.4          -59.4          57.8           0.9

Sum of the work: 54.3 kJ/mol. Energy above the relaxed shape: 55.2 kJ/mol

C#C[C@H](C=C)N/C=C/C1CC1

atom  x (Å)   y (Å)   z (Å)   x0 (Å)  y0 (Å)  z0 (Å)  Fx (kJ/mol/Å)  Fy (kJ/mol/Å)  Fz (kJ/mol/Å)  work (kJ/mol)
C1    -2.456  -1.055  -0.967  -2.470  -1.057  -0.964  -95.7          -59.3          -177.8         0.5
C2    -1.905  -0.692  0.030   -1.920  -0.675  0.038   55.7           65.1           110.3          0.6
C3    -1.254  -0.165  1.254   -1.249  -0.166  1.246   77.7           -63.3          -75.0          0.5
C4    -2.176  -0.125  2.428   -2.165  -0.098  2.441   121.8          85.6           94.6           2.4
C5    -3.458  -0.433  2.418   -3.459  -0.406  2.439   -58.2          51.8           191.9          2.7
N6    -0.602  1.129   1.082   -0.649  1.144   1.061   -262.4         174.8          15.3           7.3
C7    0.391   1.319   0.140   0.406   1.289   0.156   114.7          -159.9         -52.0          2.8
C8    1.098   0.329   -0.452  1.099   0.312   -0.440  -25.5          77.4           39.4           -0.4
C9    2.289   0.543   -1.264  2.271   0.575   -1.297  -47.8          295.9          -117.0         7.1
C10   3.426   -0.351  -1.258  3.433   -0.385  -1.279  42.9           -170.3         -0.7           3.1
C11   2.587   -0.325  -2.487  2.534   -0.321  -2.480  -191.4         -101.7         -15.8          4.8
H12   -2.950  -1.366  -1.887  -2.945  -1.395  -1.852  47.3           24.1           86.5           1.3
H13   -0.420  -0.838  1.481   -0.431  -0.850  1.491   -14.2          -18.1          12.5           0.2
H14   -1.660  0.266   3.342   -1.679  0.252   3.343   -66.3          -46.6          -77.7          0.9
H15   -4.060  -0.315  3.341   -4.047  -0.322  3.342   49.5           -17.2          -69.3          0.3
H16   -3.966  -0.744  1.558   -3.953  -0.750  1.542   -49.6          -45.3          -110.0         0.7
H17   -1.362  1.859   0.968   -1.346  1.868   0.974   127.2          -101.5         30.8           0.7
H18   0.710   2.327   -0.002  0.687   2.323   -0.007  -6.8           59.2           -2.3           0.0
H19   0.845   -0.689  -0.305  0.816   -0.726  -0.314  -40.8          -83.0          18.8           2.0
H20   2.492   1.641   -1.452  2.522   1.619   -1.425  -2.8           -129.3         34.6           1.8
H21   4.408   -0.013  -1.377  4.428   0.022   -1.366  113.6          72.3           10.1           2.5
H22   3.370   -1.249  -0.662  3.348   -1.246  -0.632  -9.8           -3.5           12.5           0.3
H23   2.910   0.148   -3.408  2.921   0.129   -3.382  11.7           -4.1           29.7           0.5
H24   1.837   -1.159  -2.630  1.845   -1.137  -2.636  109.1          96.6           10.7           1.5

Sum of the work: 44.1 kJ/mol. Energy above the relaxed shape: 44.6 kJ/mol

O=C(O)CC(=O)/C=C(\O)c1ccco1

atom  x (Å)   y (Å)   z (Å)   x0 (Å)  y0 (Å)  z0 (Å)  Fx (kJ/mol/Å)  Fy (kJ/mol/Å)  Fz (kJ/mol/Å)  work (kJ/mol)
O1    3.102   -4.194  0.170   3.136   -4.198  0.167   159.2          -458.8         -100.0         3.8
C2    2.950   -3.111  0.506   2.890   -3.071  0.501   -311.4         551.7          74.4           20.2
O3    3.731   -2.358  1.273   3.709   -2.367  1.279   79.6           -55.1          21.2           -0.6
C4    1.591   -2.405  0.016   1.599   -2.404  0.037   104.8          -55.0          198.3          2.5
C5    1.336   -0.963  0.394   1.308   -0.971  0.416   -37.0          -112.6         28.8           1.3
O6    2.077   -0.338  1.161   2.094   -0.324  1.141   101.3          49.1           46.6           0.7
C7    0.128   -0.420  -0.042  0.100   -0.396  -0.087  -286.8         106.2          -192.3         9.6
C8    -0.271  0.902   0.215   -0.234  0.896   0.212   353.1          -193.8         135.7          6.9
O9    0.504   1.709   0.957   0.513   1.688   0.966   -90.6          18.9           -40.4          -0.8
C10   -1.414  1.506   -0.218  -1.440  1.531   -0.265  -360.0         138.7          -208.5         11.3
C11   -1.941  2.777   -0.083  -1.936  2.785   -0.076  159.7          24.7           119.0          0.9
C12   -3.139  2.854   -0.781  -3.165  2.835   -0.795  -160.5         -146.5         -118.4         4.3
C13   -3.347  1.594   -1.356  -3.316  1.610   -1.362  266.2          99.3           155.3          4.5
O14   -2.242  0.782   -1.041  -2.276  0.800   -1.052  -153.7         56.5           -22.7          3.2
H15   3.334   -1.478  1.434   3.317   -1.479  1.412   -26.5          -12.9          -26.5          0.5
H16   0.769   -3.048  0.405   0.777   -3.026  0.394   47.4           51.0           -21.2          0.9
H17   1.611   -2.536  -1.024  1.571   -2.488  -1.050  -16.6          -3.5           -147.9         2.2
H18   -0.553  -0.997  -0.737  -0.559  -0.979  -0.709  97.1           61.5           102.5          1.7
H19   1.259   1.163   1.198   1.299   1.154   1.232   86.6           -37.8          41.3           2.6
H20   -1.443  3.549   0.502   -1.471  3.561   0.505   -32.0          -22.6          -24.3          0.3
H21   -3.869  3.659   -0.865  -3.842  3.664   -0.881  52.6           -16.8          12.8           0.6
H22   -4.099  1.194   -1.982  -4.075  1.176   -1.986  -32.3          -42.0          -33.5          0.1

Sum of the work: 76.6 kJ/mol. Energy above the relaxed shape: 76.0 kJ/mol

C/N=C(\O)CO

atom  x (Å)   y (Å)   z (Å)   x0 (Å)  y0 (Å)  z0 (Å)  Fx (kJ/mol/Å)  Fy (kJ/mol/Å)  Fz (kJ/mol/Å)  work (kJ/mol)
C1    -0.208  0.800   1.701   -0.132  0.870   1.710   342.8          106.6          56.3           17.0
N2    -0.397  -0.263  0.749   -0.339  -0.160  0.707   198.8          202.2          -397.9         24.5
C3    0.140   0.027   -0.471  0.166   0.012   -0.441  -134.2         -172.5         270.7          3.6
O4    0.871   1.094   -0.922  0.899   1.064   -0.870  -57.1          36.4           232.3          4.7
C5    -0.067  -1.089  -1.511  -0.021  -1.020  -1.513  290.8          522.8          -181.7         24.9
O6    -0.823  -2.036  -1.082  -0.788  -2.098  -1.054  -278.0         -347.5         278.8          9.8
H7    -0.578  1.802   1.375   -0.557  1.830   1.399   -14.0          -79.8          36.6           -0.8
H8    1.017   1.003   1.929   0.929   1.014   1.932   -275.8         -49.8          -64.7          11.8
H9    -0.554  0.488   2.667   -0.624  0.576   2.631   -50.9          21.5           28.2           2.2
H10   1.021   1.752   -0.162  1.002   1.698   -0.154  -36.4          -146.0         -147.5         3.7
H11   0.996   -1.386  -1.772  0.967   -1.358  -1.839  -103.1         10.3           -23.7          2.4
H12   -0.559  -0.490  -2.362  -0.501  -0.540  -2.370  88.4           -104.5         51.3           5.0
H13   -0.979  -1.917  -0.098  -1.001  -1.889  -0.135  28.7           0.1            -138.5         2.2

Sum of the work: 111.1 kJ/mol. Energy above the relaxed shape: 116.8 kJ/mol

FC(F)(F)CS

atom  x (Å)   y (Å)   z (Å)   x0 (Å)  y0 (Å)  z0 (Å)  Fx (kJ/mol/Å)  Fy (kJ/mol/Å)  Fz (kJ/mol/Å)  work (kJ/mol)
F1    1.104   1.275   -0.790  1.104   1.275   -0.790  -3.8           1.5            -0.5           0.0
C2    -0.094  0.794   -0.459  -0.094  0.794   -0.459  24.8           -2.2           10.8           0.0
F3    -0.537  1.497   0.588   -0.537  1.497   0.588   -1.2           0.0            5.1            0.0
F4    -0.923  1.043   -1.483  -0.923  1.043   -1.483  -0.5           -5.4           7.9            0.0
C5    -0.063  -0.686  -0.169  -0.063  -0.686  -0.169  81.9           -61.2          -128.3         0.0
S6    1.238   -1.301  0.918   1.012   -1.135  1.204   -308.1         220.4          346.4          102.6
H7    -1.083  -1.018  0.000   -1.083  -1.018  0.000   17.6           -16.9          35.6           0.0
H8    0.325   -1.188  -1.053  0.325   -1.188  -1.053  -64.4          30.2           -71.6          0.0
H9    0.259   -0.582  2.159   0.259   -0.582  2.159   253.6          -166.4         -205.4         0.0

Sum of the work: 102.6 kJ/mol. Energy above the relaxed shape: 136.9 kJ/mol